Conformers, calculated (isolated molecules, atoms numbered as in the SMILES, hydrogens last, machine-learned potential, ±0.4 kJ/mol)

NC(=O)[C@H]1CC[C@H](c2ccc(Cl)cc2)C1=O:

conformer: shape, relative energy (kJ/mol)
1: H17-N1-C2-O3 -162°; N1-C2-C4-C5 -172°; C6-C7-C8-C9 112°; hydrogen bond N1-H···O16 2.10 Å, 0.00
2: H17-N1-C2-O3 -10°; N1-C2-C4-C5 -170°; C6-C7-C8-C9 -2°; hydrogen bond N1-H···O16 2.09 Å, 0.32
3: H17-N1-C2-O3 -164°; N1-C2-C4-C5 -175°; C6-C7-C8-C9 -3°; hydrogen bond N1-H···O16 2.21 Å, 1.91
4: H17-N1-C2-O3 -10°; N1-C2-C4-C5 -174°; C6-C7-C8-C9 -116°; hydrogen bond N1-H···O16 2.17 Å, 5.11

NC(=O)[C@H]1CCCC1=O:

1: H10-N1-C2-O3 -162°; N1-C2-C4-C5 -169°; hydrogen bond N1-H···O9 2.07 Å, 0.00
2: H10-N1-C2-O3 -163°; N1-C2-C4-C5 -175°; hydrogen bond N1-H···O9 2.20 Å, 0.30

N[C@H]1CC[C@H](Br)C1=O:

1: H9-N1-C2-C3 -170°, 0.00
2: H9-N1-C2-C3 -153°, 1.36
3: H9-N1-C2-C3 -59°, 2.13
4: H9-N1-C2-C3 -52°, 4.06

N[C@H]1CC[C@@H](Br)C1=O:

1: H9-N1-C2-C3 -177°, 0.00
2: H9-N1-C2-C3 -155°, 2.58
3: H9-N1-C2-C3 72°, 7.95
4: H9-N1-C2-C3 56°, 11.89
5: H9-N1-C2-C3 -56°, 22.70

N[C@H]1CC[C@H](C(F)F)C1=O:

1: H11-N1-C2-C3 -153°; C4-C5-C6-F7 63°, 0.00
2: H11-N1-C2-C3 -59°; C4-C5-C6-F7 -54°, 1.00
3: H11-N1-C2-C3 -174°; C4-C5-C6-F7 53°, 10.67

N[C@H]1CC[C@@H](C(F)F)C1=O:

1: H11-N1-C2-C3 -58°; C4-C5-C6-F7 51°, 0.00
2: H11-N1-C2-C3 90°; C4-C5-C6-F7 -69°, 1.58
3: H11-N1-C2-C3 -174°; C4-C5-C6-F7 -63°, 3.83
4: H11-N1-C2-C3 -172°; C4-C5-C6-F7 -168°, 10.33
5: H11-N1-C2-C3 -175°; C4-C5-C6-F7 -177°, 11.02